Computed conformers of CC#C/C=C\[C@H]1C[C@H]1[S@](C)=O (gas phase, atoms numbered as in the SMILES, hydrogens last, machine-learned potential, ±0.004 eV)

{"conformer": "1", "shape": "C4-C5-C6-C7 152°; C7-C8-S9-C10 141°", "delta_e_ev": 0.000}
{"conformer": "2", "shape": "C4-C5-C6-C7 49°; C7-C8-S9-C10 -96°", "delta_e_ev": 0.124}
{"conformer": "3", "shape": "C4-C5-C6-C7 52°; C7-C8-S9-C10 -96°", "delta_e_ev": 0.126}